**Conformers (computed, gas phase, atoms numbered as in the SMILES, hydrogens last, from a machine-learned potential, ±0.1 kcal/mol)**

**O=C(N[C@@H](F)C(=O)N[C@@H]1C[C@@H](C(F)F)[C@@H]2COC[C@@H]21)c1ncns1**

| conformer | shape | ΔE (kcal/mol) |
| --- | --- | --- |
| 1 | O1-C2-N3-C4 -6°; C2-N3-C4-F5 90°; N3-C4-C6-O7 33°; C4-C6-N8-C9 180°; C6-N8-C9-C10 -165° | 0.00 |
| 2 | O1-C2-N3-C4 -5°; C2-N3-C4-F5 91°; N3-C4-C6-O7 39°; C4-C6-N8-C9 -178°; C6-N8-C9-C10 -156° | 0.40 |
| 3 | O1-C2-N3-C4 -3°; C2-N3-C4-F5 95°; N3-C4-C6-O7 65°; C4-C6-N8-C9 160°; C6-N8-C9-C10 44°; hydrogen bond N3-H···O17 2.06 Å | 0.72 |
| 4 | O1-C2-N3-C4 -5°; C2-N3-C4-F5 87°; N3-C4-C6-O7 27°; C4-C6-N8-C9 177°; C6-N8-C9-C10 -169° | 1.26 |

**O=C(N[C@@H](F)C(=O)N[C@@H]1C[C@H](C(F)F)[C@@H]2COC[C@H]21)c1ncns1**

| conformer | shape | ΔE (kcal/mol) |
| --- | --- | --- |
| 1 | O1-C2-N3-C4 -6°; C2-N3-C4-F5 89°; N3-C4-C6-O7 29°; C4-C6-N8-C9 179°; C6-N8-C9-C10 -170° | 0.00 |
| 2 | O1-C2-N3-C4 -6°; C2-N3-C4-F5 87°; N3-C4-C6-O7 30°; C4-C6-N8-C9 -180°; C6-N8-C9-C10 60° | 0.16 |
| 3 | O1-C2-N3-C4 -6°; C2-N3-C4-F5 90°; N3-C4-C6-O7 30°; C4-C6-N8-C9 179°; C6-N8-C9-C10 -172° | 0.17 |
| 4 | O1-C2-N3-C4 -4°; C2-N3-C4-F5 89°; N3-C4-C6-O7 38°; C4-C6-N8-C9 -179°; C6-N8-C9-C10 -169° | 0.26 |
| 5 | O1-C2-N3-C4 -6°; C2-N3-C4-F5 87°; N3-C4-C6-O7 30°; C4-C6-N8-C9 179°; C6-N8-C9-C10 -169° | 0.51 |

**O=C(N[C@@H](F)C(=O)N[C@@H]1C[C@H](C(F)F)[C@H]2COC[C@@H]21)c1ncns1**

| conformer | shape | ΔE (kcal/mol) |
| --- | --- | --- |
| 1 | O1-C2-N3-C4 -5°; C2-N3-C4-F5 87°; N3-C4-C6-O7 29°; C4-C6-N8-C9 179°; C6-N8-C9-C10 -163° | 0.00 |
| 2 | O1-C2-N3-C4 -2°; C2-N3-C4-F5 97°; N3-C4-C6-O7 67°; C4-C6-N8-C9 172°; C6-N8-C9-C10 -61° | 1.36 |
| 3 | O1-C2-N3-C4 -2°; C2-N3-C4-F5 -54°; N3-C4-C6-O7 106°; C4-C6-N8-C9 173°; C6-N8-C9-C10 -63°; hydrogen bond N8-H···O1 1.96 Å | 1.51 |
| 4 | O1-C2-N3-C4 8°; C2-N3-C4-F5 98°; N3-C4-C6-O7 -147°; C4-C6-N8-C9 176°; C6-N8-C9-C10 -166° | 3.17 |

**O=C(N[C@@H](F)C(=O)N[C@H]1C[C@@H](C(F)F)[C@H]2COC[C@@H]21)c1ncns1**

| conformer | shape | ΔE (kcal/mol) |
| --- | --- | --- |
| 1 | O1-C2-N3-C4 2°; C2-N3-C4-F5 -80°; N3-C4-C6-O7 56°; C4-C6-N8-C9 174°; C6-N8-C9-C10 -56° | 0.00 |
| 2 | O1-C2-N3-C4 -6°; C2-N3-C4-F5 89°; N3-C4-C6-O7 36°; C4-C6-N8-C9 -179°; C6-N8-C9-C10 96° | 0.66 |
| 3 | O1-C2-N3-C4 -6°; C2-N3-C4-F5 87°; N3-C4-C6-O7 22°; C4-C6-N8-C9 177°; C6-N8-C9-C10 71° | 1.05 |
| 4 | O1-C2-N3-C4 -6°; C2-N3-C4-F5 90°; N3-C4-C6-O7 33°; C4-C6-N8-C9 -178°; C6-N8-C9-C10 -60° | 2.26 |
| 5 | O1-C2-N3-C4 -176°; C2-N3-C4-F5 73°; N3-C4-C6-O7 16°; C4-C6-N8-C9 176°; C6-N8-C9-C10 169° | 4.20 |

**O=C(c1ocnc1[C@@H](O)c1cocn1)c1cccc2oncc12**

| conformer | shape | ΔE (kcal/mol) |
| --- | --- | --- |
| 1 | O1-C2-C3-O4 -159°; N6-C7-C8-O9 133°; C7-C8-O9-H26 52°; C7-C8-C10-C11 133°; O1-C2-C15-C16 -155°; hydrogen bond O9-H···O1 1.84 Å | 0.00 |
| 2 | O1-C2-C3-O4 -156°; N6-C7-C8-O9 135°; C7-C8-O9-H26 50°; C7-C8-C10-C11 139°; O1-C2-C15-C16 38°; hydrogen bond O9-H···O1 1.86 Å | 0.39 |
| 3 | O1-C2-C3-O4 159°; N6-C7-C8-O9 -31°; C7-C8-O9-H26 35°; C7-C8-C10-C11 -132°; O1-C2-C15-C16 159°; hydrogen bond O9-H···N6 2.24 Å | 0.91 |
| 4 | O1-C2-C3-O4 35°; N6-C7-C8-O9 84°; C7-C8-O9-H26 -66°; C7-C8-C10-C11 -135°; O1-C2-C15-C16 -149° | 1.58 |
| 5 | O1-C2-C3-O4 173°; N6-C7-C8-O9 149°; C7-C8-O9-H26 55°; C7-C8-C10-C11 128°; O1-C2-C15-C16 -39°; hydrogen bond O9-H···O1 1.83 Å | 1.74 |

**Sc1c[nH]c2ccccc12**

| conformer | shape | ΔE (kcal/mol) |
| --- | --- | --- |
| 1 | H11-S1-C2-C3 107° | 0.00 |
| 2 | H11-S1-C2-C3 0° | 2.45 |

17
Sc1c[nH]c2ccccc12 conformer 1, 0.00 kcal/mol
S -0.43 -3.32 -0.07
C 0.36 -1.76 -0.06
C 1.71 -1.55 -0.16
N 1.96 -0.20 -0.19
C 0.77 0.49 -0.12
C 0.52 1.86 -0.11
C -0.81 2.26 -0.04
C -1.85 1.32 0.03
C -1.59 -0.04 0.03
C -0.27 -0.47 -0.04
H -0.76 -3.36 1.23
H 2.51 -2.27 -0.21
H 2.87 0.22 -0.28
H 1.32 2.58 -0.17
H -1.04 3.31 -0.03
H -2.87 1.67 0.08
H -2.40 -0.76 0.08

17
Sc1c[nH]c2ccccc12 conformer 2, 2.45 kcal/mol
S 1.19 -2.68 1.48
C 0.03 -1.57 0.77
C -1.32 -1.69 0.63
N -1.82 -0.56 0.00
C -0.78 0.30 -0.26
C -0.79 1.56 -0.87
C 0.43 2.20 -1.01
C 1.63 1.61 -0.55
C 1.62 0.37 0.06
C 0.40 -0.30 0.20
H 0.30 -3.62 1.81
H -1.98 -2.49 0.92
H -2.78 -0.39 -0.20
H -1.70 2.01 -1.23
H 0.47 3.17 -1.48
H 2.56 2.15 -0.67
H 2.54 -0.08 0.41